## Bond dissociation enthalpy by substituent (calculated, gas phase, 298.15 K, from a machine-learned potential, ±0.5 kcal/mol)

| substituent | molecule | product | bond dissociation enthalpy (kcal/mol) |
| --- | --- | --- | --- |
| methyl | CCCCCC(=O)OC | C[CH]CCCC(=O)OC + [H] | 98.9 |
| phenyl | COC(=O)CCCCc1ccccc1 | COC(=O)CCC[CH]c1ccccc1 + [H] | 87.3 |
| diazomethyl | COC(=O)CCCCC=[N+]=[N-] | COC(=O)CCC[CH]C=[N+]=[N-] + [H] | 73.4 |
| H | CCCCC(=O)OC | [CH2]CCCC(=O)OC + [H] | 101.4 |
| ethynyl | C#CCCCCC(=O)OC | C#C[CH]CCCC(=O)OC + [H] | 89.2 |
| mercapto | COC(=O)CCCCS | COC(=O)CCC[CH]S + [H] | 93.7 |
| methoxycarbonyl | COC(=O)CCCCC(=O)OC | COC(=O)[CH]CCCC(=O)OC + [H] | 94.2 |
| methylsulfonyl | COC(=O)CCCCS(C)(=O)=O | COC(=O)CCC[CH]S(C)(=O)=O + [H] | 100.2 |
| hydroxy | COC(=O)CCCCO | COC(=O)CCC[CH]O + [H] | 92.6 |
| benzyl | COC(=O)CCCCCc1ccccc1 | COC(=O)CCC[CH]Cc1ccccc1 + [H] | 99.1 |
| methylthio | COC(=O)CCCCSC | COC(=O)CCC[CH]SC + [H] | 93.7 |
| carbamoyl | COC(=O)CCCCC(N)=O | COC(=O)CCC[CH]C(N)=O + [H] | 94.6 |
| nitroamino | COC(=O)CCCCN[N+](=O)[O-] | COC(=O)CCC[CH]N[N+](=O)[O-] + [H] | 90.8 |
| bromo | COC(=O)CCCCBr | COC(=O)CCC[CH]Br + [H] | 98.9 |
| acetoxy | COC(=O)CCCCOC(C)=O | COC(=O)CCC[CH]OC(C)=O + [H] | 97.8 |
| phosphono | COC(=O)CCCCP(=O)(O)O | COC(=O)CCC[CH]P(=O)(O)O + [H] | 95.7 |
| tert-butyl | COC(=O)CCCCC(C)(C)C | COC(=O)CCC[CH]C(C)(C)C + [H] | 99.5 |
| cyano | COC(=O)CCCCC#N | COC(=O)CCC[CH]C#N + [H] | 93.5 |
| azidocarbonyl | COC(=O)CCCCC(=O)N=[N+]=[N-] | COC(=O)CCC[CH]C(=O)N=[N+]=[N-] + [H] | 92.8 |
| hydroxymethyl | COC(=O)CCCCCO | COC(=O)CCC[CH]CO + [H] | 98.6 |

| substituent | molecule | product | bond dissociation enthalpy (kcal/mol) |
| --- | --- | --- | --- |
| isopropyl | CCC(C)CC(C)C | CC[CH]CC(C)C + [CH3] | 87.3 |
| tert-butyl | CCC(C)CC(C)(C)C | CC[CH]CC(C)(C)C + [CH3] | 85.5 |
| aminomethyl | CCC(C)CCN | CC[CH]CCN + [CH3] | 87.0 |
| methyl | CCC(C)CC | CC[CH]CC + [CH3] | 87.4 |
| cyclopropyl | CCC(C)CC1CC1 | CC[CH]CC1CC1 + [CH3] | 88.1 |
| vinyl | C=CCC(C)CC | C=CC[CH]CC + [CH3] | 88.5 |
| ethyl | CCCC(C)CC | CC[CH]CCC + [CH3] | 87.4 |
| acetamido | CCC(C)CNC(C)=O | CC[CH]CNC(C)=O + [CH3] | 89.1 |
| methylsulfonyl | CCC(C)CS(C)(=O)=O | CC[CH]CS(C)(=O)=O + [CH3] | 85.8 |
| trifluoromethyl | CCC(C)CC(F)(F)F | CC[CH]CC(F)(F)F + [CH3] | 87.6 |
| hydroxy | CCC(C)CO | CC[CH]CO + [CH3] | 88.6 |
| carbamoyl | CCC(C)CC(N)=O | CC[CH]CC(N)=O + [CH3] | 89.2 |
| H | CCC(C)C | C[CH]CC + [CH3] | 87.9 |
| acetoxy | CCC(C)COC(C)=O | CC[CH]COC(C)=O + [CH3] | 89.3 |
| benzyl | CCC(C)CCc1ccccc1 | CC[CH]CCc1ccccc1 + [CH3] | 87.7 |
| methoxy | CCC(C)COC | CC[CH]COC + [CH3] | 89.2 |
| methylthio | CCC(C)CSC | CC[CH]CSC + [CH3] | 86.8 |
| bromo | CCC(C)CBr | CC[CH]CBr + [CH3] | 85.7 |
| chloro | CCC(C)CCl | CC[CH]CCl + [CH3] | 87.5 |
| mercapto | CCC(C)CS | CC[CH]CS + [CH3] | 87.0 |